## Reaction enthalpies from bond strengths (computed, isolated molecules, 298.15 K, bond dissociation enthalpies in kJ/mol, ±3 kJ/mol)

FC(COc1ccccc1)c1ccco1 + hydrogen ([H][H]) -> anisole (COc1ccccc1) + 2-fluoromethylfuran (FCc1ccco1)
Broken: C-C in FC(COc1ccccc1)c1ccco1 318, H-H in hydrogen ([H][H]) 435
Formed: C-H in anisole (COc1ccccc1) 408, C-H in 2-fluoromethylfuran (FCc1ccco1) 360
ΔH = 753 - 768 = -15 kJ/mol